Conformers, calculated (gas phase, atoms numbered as in the SMILES, hydrogens last, ±0.1 kcal/mol)

CSc1cccc(/C=C\CN(C)C)c1

conformer: shape | ΔE (kcal/mol)
1: C1-S2-C3-C4 170°; C6-C7-C8-C9 144°; C8-C9-C10-N11 93°; C9-C10-N11-C12 58° | 0.00
2: C1-S2-C3-C4 -180°; C6-C7-C8-C9 145°; C8-C9-C10-N11 -144°; C9-C10-N11-C12 68° | 1.03
3: C1-S2-C3-C4 120°; C6-C7-C8-C9 140°; C8-C9-C10-N11 -138°; C9-C10-N11-C12 69° | 2.18

c1cc2c(cc1Sc1c[nH]nn1)[C@@H]1SCC[C@@H]1C2

1: C5-C6-S7-C8 141°; C6-S7-C8-C9 -99° | 0.00
2: C5-C6-S7-C8 35°; C6-S7-C8-C9 95° | 0.06
3: C5-C6-S7-C8 -136°; C6-S7-C8-C9 101° | 0.08
4: C5-C6-S7-C8 68°; C6-S7-C8-C9 5° | 0.34
5: C5-C6-S7-C8 56°; C6-S7-C8-C9 10° | 0.41

c1cc2c(cc1Sc1c[nH]nn1)[C@@H]1SCC[C@H]1C2

1: C5-C6-S7-C8 24°; C6-S7-C8-C9 94° | 0.00
2: C5-C6-S7-C8 33°; C6-S7-C8-C9 97° | 0.02
3: C5-C6-S7-C8 76°; C6-S7-C8-C9 3° | 0.50
4: C5-C6-S7-C8 81°; C6-S7-C8-C9 2° | 0.51
5: C5-C6-S7-C8 68°; C6-S7-C8-C9 11° | 0.53

CO[C@@]1(CCO)CCC[C@@H](Cl)[C@@H](CO)C1

1: C1-O2-C3-C4 70°; O2-C3-C4-C5 61°; C3-C4-C5-O6 -63°; C4-C5-O6-H23 45°; C10-C12-C13-O14 -54°; hydrogen bond O6-H···O2 1.98 Å | 0.00
2: C1-O2-C3-C4 -168°; O2-C3-C4-C5 -47°; C3-C4-C5-O6 76°; C4-C5-O6-H23 -50°; C10-C12-C13-O14 -54°; hydrogen bond O6-H···O2 1.95 Å | 0.60
3: C1-O2-C3-C4 91°; O2-C3-C4-C5 -53°; C3-C4-C5-O6 -61°; C4-C5-O6-H23 -39°; C10-C12-C13-O14 -166°; hydrogen bond O6-H···O14 2.05 Å | 1.53
4: C1-O2-C3-C4 -71°; O2-C3-C4-C5 -63°; C3-C4-C5-O6 62°; C4-C5-O6-H23 -41°; C10-C12-C13-O14 -57°; hydrogen bond O6-H···O2 1.96 Å | 1.55
5: C1-O2-C3-C4 -63°; O2-C3-C4-C5 -158°; C3-C4-C5-O6 -68°; C4-C5-O6-H23 -177°; C10-C12-C13-O14 -59° | 2.52

CO[C@@]1(CCO)CCC[C@H](Cl)[C@@H](CO)C1

1: C1-O2-C3-C4 -71°; O2-C3-C4-C5 -54°; C3-C4-C5-O6 63°; C4-C5-O6-H23 -52°; C10-C12-C13-O14 56°; hydrogen bond O6-H···O2 2.00 Å | 0.00
2: C1-O2-C3-C4 170°; O2-C3-C4-C5 -71°; C3-C4-C5-O6 60°; C4-C5-O6-H23 -20°; C10-C12-C13-O14 65°; hydrogen bond O6-H···O2 1.91 Å | 0.38
3: C1-O2-C3-C4 167°; O2-C3-C4-C5 40°; C3-C4-C5-O6 -77°; C4-C5-O6-H23 54°; C10-C12-C13-O14 67°; hydrogen bond O6-H···O2 1.95 Å | 0.39
4: C1-O2-C3-C4 51°; O2-C3-C4-C5 -84°; C3-C4-C5-O6 -100°; C4-C5-O6-H23 100°; C10-C12-C13-O14 -172°; hydrogen bond O6-H···O14 1.87 Å | 2.08
5: C1-O2-C3-C4 180°; O2-C3-C4-C5 56°; C3-C4-C5-O6 -72°; C4-C5-O6-H23 44°; C10-C12-C13-O14 -50°; hydrogen bond O6-H···O2 1.92 Å | 2.21

N#C[C@@](O)(CCCl)c1ccc(N)cc1

1: C2-C3-O4-H15 -70°; C2-C3-C5-C6 -59°; C3-C5-C6-Cl7 -179°; C2-C3-C8-C9 163°; C10-C11-N12-H22 -157° | 0.00
2: C2-C3-O4-H15 -71°; C2-C3-C5-C6 62°; C3-C5-C6-Cl7 -179°; C2-C3-C8-C9 169°; C10-C11-N12-H22 -158° | 0.26
3: C2-C3-O4-H15 -63°; C2-C3-C5-C6 -179°; C3-C5-C6-Cl7 179°; C2-C3-C8-C9 146°; C10-C11-N12-H22 26° | 0.86
4: C2-C3-O4-H15 -61°; C2-C3-C5-C6 79°; C3-C5-C6-Cl7 -68°; C2-C3-C8-C9 162°; C10-C11-N12-H22 26° | 1.53
5: C2-C3-O4-H15 65°; C2-C3-C5-C6 62°; C3-C5-C6-Cl7 -179°; C2-C3-C8-C9 164°; C10-C11-N12-H22 26° | 1.69